Computed effects of one substituent (isolated molecules, 298.15 K, ±3 kJ/mol):

Bond dissociation enthalpy:

substituent,molecule,product,bond dissociation enthalpy (kJ/mol)
phenyl,FCCCCCc1ccccc1,[CH2]CCCF + [CH2]c1ccccc1,324
vinyl,C=CCCCCCF,[CH2]C=C + [CH2]CCCF,312
cyano,N#CCCCCCF,[CH2]C#N + [CH2]CCCF,349
methylthio,CSCCCCCF,[CH2]SC + [CH2]CCCF,341
carboxy,O=C(O)CCCCCF,[CH2]C(=O)O + [CH2]CCCF,356
cyclopropyl,FCCCCCC1CC1,[CH2]CCCF + [CH2]C1CC1,361
hydroxy,OCCCCCF,[CH2]O + [CH2]CCCF,360
aminomethyl,NCCCCCCF,[CH2]CN + [CH2]CCCF,371
acetyl,CC(=O)CCCCCF,[CH2]C(C)=O + [CH2]CCCF,352
isopropyl,CC(C)CCCCCF,[CH2]C(C)C + [CH2]CCCF,371
acetamido,CC(=O)NCCCCCF,[CH2]NC(C)=O + [CH2]CCCF,348
tert-butyl,CC(C)(C)CCCCCF,[CH2]C(C)(C)C + [CH2]CCCF,368

substituent,molecule,product,bond dissociation enthalpy (kJ/mol)
benzyl,NC(=O)c1cncc(Cc2ccccc2)c1,NC(=O)c1cn[c]c(Cc2ccccc2)c1 + [H],450
ethynyl,C#Cc1cncc(C(N)=O)c1,C#Cc1[c]ncc(C(N)=O)c1 + [H],455
aminomethyl,NCc1cncc(C(N)=O)c1,NCc1[c]ncc(C(N)=O)c1 + [H],448
ethyl,CCc1cncc(C(N)=O)c1,CCc1[c]ncc(C(N)=O)c1 + [H],449
vinyl,C=Cc1cncc(C(N)=O)c1,C=Cc1[c]ncc(C(N)=O)c1 + [H],447
acetoxy,CC(=O)Oc1cncc(C(N)=O)c1,CC(=O)Oc1[c]ncc(C(N)=O)c1 + [H],453
trifluoromethyl,NC(=O)c1cncc(C(F)(F)F)c1,NC(=O)c1cn[c]c(C(F)(F)F)c1 + [H],454
hydroxymethyl,NC(=O)c1cncc(CO)c1,NC(=O)c1cn[c]c(CO)c1 + [H],448
cyclopropyl,NC(=O)c1cncc(C2CC2)c1,NC(=O)c1cn[c]c(C2CC2)c1 + [H],447
methoxy,COc1cncc(C(N)=O)c1,COc1[c]ncc(C(N)=O)c1 + [H],447
nitro,NC(=O)c1cncc([N+](=O)[O-])c1,NC(=O)c1cn[c]c([N+](=O)[O-])c1 + [H],459
cyano,N#Cc1cncc(C(N)=O)c1,N#Cc1[c]ncc(C(N)=O)c1 + [H],456

Deprotonation enthalpy:

substituent,molecule,product,deprotonation enthalpy (kJ/mol)
trifluoromethyl,NC(NC(=O)c1ccccc1)C(F)(F)F,NC([N-]C(=O)c1ccccc1)C(F)(F)F,1414
fluoro,NC(F)NC(=O)c1ccccc1,NC(F)[N-]C(=O)c1ccccc1,1432
mercapto,NC(S)NC(=O)c1ccccc1,NC(S)[N-]C(=O)c1ccccc1,1432
isopropyl,CC(C)C(N)NC(=O)c1ccccc1,CC(C)C(N)[N-]C(=O)c1ccccc1,1453
carboxy,NC(NC(=O)c1ccccc1)C(=O)O,NC([N-]C(=O)c1ccccc1)C(=O)O,1391
methylthio,CSC(N)NC(=O)c1ccccc1,CSC(N)[N-]C(=O)c1ccccc1,1436
acetoxy,CC(=O)OC(N)NC(=O)c1ccccc1,CC(=O)OC(N)[N-]C(=O)c1ccccc1,1432
methoxy,COC(N)NC(=O)c1ccccc1,COC(N)[N-]C(=O)c1ccccc1,1453
methylsulfonyl,CS(=O)(=O)C(N)NC(=O)c1ccccc1,CS(=O)(=O)C(N)[N-]C(=O)c1ccccc1,1398
dimethylamino,CN(C)C(N)NC(=O)c1ccccc1,CN(C)C(N)[N-]C(=O)c1ccccc1,1457
aminomethyl,NCC(N)NC(=O)c1ccccc1,NCC(N)[N-]C(=O)c1ccccc1,1457
H,NCNC(=O)c1ccccc1,NC[N-]C(=O)c1ccccc1,1465